Heats of reaction (computed, gas phase, 298.15 K, from a machine-learned potential, ±3 kJ/mol)

reaction: type; ΔH (kJ/mol)
- ClCC=Cc1cccc(Cl)c1 + hydrogen bromide (Br) → ClCC(Br)Cc1cccc(Cl)c1: addition of hydrogen bromide to the C=C bond; -68
- ClCC=Cc1cccc(Cl)c1 + bromine (BrBr) → ClCC(Br)C(Br)c1cccc(Cl)c1: addition of bromine to the C=C bond; -105
- FC(F)(F)c1cccc(C=CCBr)c1 + ammonia (N) → NCC=Cc1cccc(C(F)(F)F)c1 + hydrogen bromide (Br): exchange of bromine for amino; 22
- FC(F)(F)c1cccc(C=CCBr)c1 + bromine (BrBr) → FC(F)(F)c1cccc(C(Br)C(Br)CBr)c1: addition of bromine to the C=C bond; -103
- FC(F)(F)c1cccc(C=CCC2CC2)c1 + nitric acid (O[N+](=O)[O-]) → O=[N+]([O-])c1cc(C=CCC2CC2)cc(C(F)(F)F)c1 + water (O): nitration of the aromatic ring with nitric acid; -121
- FC(F)(F)c1cccc(C=CCC2CC2)c1 + hydrogen chloride (Cl) → FC(F)(F)c1cccc(C(Cl)CCC2CC2)c1: addition of hydrogen chloride to the C=C bond; -50
- FC(F)(F)c1cccc(C=CCS)c1 + methane (C) → C=Cc1cccc(C(F)(F)F)c1 + CCS: exchange of groups with methane; 22
- FC(F)(F)c1cccc(C=CCS)c1 + nitric acid (O[N+](=O)[O-]) → O=[N+]([O-])c1cc(C=CCS)cc(C(F)(F)F)c1 + water (O): nitration of the aromatic ring with nitric acid; -119
- Fc1cccc(C=CCC(F)(F)F)c1 + water (O) → OC(Cc1cccc(F)c1)CC(F)(F)F: addition of water to the C=C bond; -37
- Fc1cccc(C=CCC(F)(F)F)c1 + water (O) → OC(CCC(F)(F)F)c1cccc(F)c1: addition of water to the C=C bond; -37
- N#CCC=Cc1cccc(C(=O)O)c1 → N#CCC=Cc1ccccc1 + carbon dioxide (O=C=O): loss of carbon dioxide; -16
- N#CCC=Cc1cccc(C(=O)O)c1 + chlorine (ClCl) → N#CC(Cl)C=Cc1cccc(C(=O)O)c1 + hydrogen chloride (Cl): chlorination of a saturated carbon; -96
- N#CCC=Cc1cccc(C2CC2)c1 + water (O) → NC(=O)CC=Cc1cccc(C2CC2)c1: addition of water to the C≡N bond; -71
- N#CCC=Cc1cccc(C2CC2)c1 + hydrogen ([H][H]) → N#CCCCc1cccc(C2CC2)c1: hydrogenation of the C=C bond; -115
- N#CCC=Cc1cccc(C=O)c1 + methanol (CO) → COC(O)c1cccc(C=CCC#N)c1: addition of methanol to the carbonyl group; -35
- N#CCC=Cc1cccc(C=O)c1 + hydrogen bromide (Br) → N#CCC(Br)Cc1cccc(C=O)c1: addition of hydrogen bromide to the C=C bond; -62